Reaction thermochemistry (computed, isolated molecules, 298.15 K, from a machine-learned potential, ±0.03 eV)

reaction,type,reaction enthalpy (eV),ΔG (eV),log10 K
CN(C)C(=O)CC(F)(F)F + methane (C) = CCC(=O)N(C)C + fluoroform (FC(F)F),exchange of groups with methane,0.255,0.164,-2.8
CN(C)C(=O)CC(F)(F)F + chlorine (ClCl) = CN(C)C(=O)C(Cl)C(F)(F)F + hydrogen chloride (Cl),chlorination of a saturated carbon,-0.938,-0.899,15.2
CN(C)C(=O)CC(F)(F)F + water (O) = dimethylamine (CNC) + O=C(O)CC(F)(F)F,hydrolysis of the C(=O)-N bond,0.295,0.256,-4.3
CN(C)C(=O)CC(F)(F)F + chlorine (ClCl) = CN(CCl)C(=O)CC(F)(F)F + hydrogen chloride (Cl),chlorination of a saturated carbon,-1.328,-1.293,21.8
CN(C)C(=O)CC(F)(F)F + methane (C) = CC(=O)N(C)C + CC(F)(F)F,exchange of groups with methane,-0.107,-0.191,3.2